Conformers, computed (isolated molecules, atoms numbered as in the SMILES, hydrogens last, machine-learned potential, ±0.4 kJ/mol)

O/N=C/[C@@H]1CC[C@@H]2CC[C@@H](/N=C\C[C@]3(S)CCOC3)O[C@@H]2C1

| conformer | shape | relative energy (kJ/mol) |
| --- | --- | --- |
| 1 | H23-O1-N2-C3 180°; N2-C3-C4-C5 -117°; C9-C10-N11-C12 -91°; N11-C12-C13-C14 -107°; C12-C13-C14-S15 69°; C3 on C4 equatorial; C8 on C7 axial; O20 on C21 equatorial; C6 on C7 equatorial; N11 on C10 equatorial; C22 on C21 axial | 0.00 |
| 2 | H23-O1-N2-C3 180°; N2-C3-C4-C5 4°; C9-C10-N11-C12 95°; N11-C12-C13-C14 -161°; C12-C13-C14-S15 61°; C3 on C4 equatorial; C8 on C7 axial; O20 on C21 equatorial; C6 on C7 equatorial; N11 on C10 equatorial; C22 on C21 axial | 3.14 |
| 3 | H23-O1-N2-C3 180°; N2-C3-C4-C5 3°; C9-C10-N11-C12 96°; N11-C12-C13-C14 121°; C12-C13-C14-S15 -57°; C3 on C4 equatorial; C8 on C7 axial; O20 on C21 equatorial; C6 on C7 equatorial; N11 on C10 equatorial; C22 on C21 axial | 4.87 |
| 4 | H23-O1-N2-C3 -180°; N2-C3-C4-C5 122°; C9-C10-N11-C12 -94°; N11-C12-C13-C14 -111°; C12-C13-C14-S15 -63° | 21.61 |

O/N=C/[C@@H]1CC[C@@H]2CC[C@H](/N=C/C[C@]3(S)CCOC3)O[C@@H]2C1

| conformer | shape | relative energy (kJ/mol) |
| --- | --- | --- |
| 1 | H23-O1-N2-C3 179°; N2-C3-C4-C5 121°; C9-C10-N11-C12 -121°; N11-C12-C13-C14 98°; C12-C13-C14-S15 63° | 0.00 |
| 2 | H23-O1-N2-C3 -180°; N2-C3-C4-C5 119°; C9-C10-N11-C12 -123°; N11-C12-C13-C14 111°; C12-C13-C14-S15 65° | 2.83 |
| 3 | H23-O1-N2-C3 179°; N2-C3-C4-C5 123°; C9-C10-N11-C12 102°; N11-C12-C13-C14 97°; C12-C13-C14-S15 61° | 7.72 |
| 4 | H23-O1-N2-C3 -180°; N2-C3-C4-C5 0°; C9-C10-N11-C12 133°; N11-C12-C13-C14 -98°; C12-C13-C14-S15 -66° | 9.29 |
| 5 | H23-O1-N2-C3 180°; N2-C3-C4-C5 120°; C9-C10-N11-C12 -121°; N11-C12-C13-C14 107°; C12-C13-C14-S15 175° | 9.77 |

O/N=C/[C@@H]1CC[C@H]2CC[C@@H](/N=C/C[C@]3(S)CCOC3)O[C@@H]2C1

| conformer | shape | relative energy (kJ/mol) |
| --- | --- | --- |
| 1 | H23-O1-N2-C3 -180°; N2-C3-C4-C5 120°; C9-C10-N11-C12 119°; N11-C12-C13-C14 -4°; C12-C13-C14-S15 -68° | 0.00 |
| 2 | H23-O1-N2-C3 180°; N2-C3-C4-C5 1°; C9-C10-N11-C12 125°; N11-C12-C13-C14 102°; C12-C13-C14-S15 59° | 0.57 |
| 3 | H23-O1-N2-C3 -179°; N2-C3-C4-C5 123°; C9-C10-N11-C12 119°; N11-C12-C13-C14 108°; C12-C13-C14-S15 62° | 1.54 |
| 4 | H23-O1-N2-C3 -180°; N2-C3-C4-C5 121°; C9-C10-N11-C12 120°; N11-C12-C13-C14 -114°; C12-C13-C14-S15 -69° | 3.30 |
| 5 | H23-O1-N2-C3 -180°; N2-C3-C4-C5 -117°; C9-C10-N11-C12 116°; N11-C12-C13-C14 -113°; C12-C13-C14-S15 -179° | 4.79 |

N#Cc1ncccc1C(F)(F)CO

| conformer | shape | relative energy (kJ/mol) |
| --- | --- | --- |
| 1 | C7-C8-C9-F10 24°; C8-C9-C12-O13 -54°; C9-C12-O13-H19 -66° | 0.00 |
| 2 | C7-C8-C9-F10 15°; C8-C9-C12-O13 -177°; C9-C12-O13-H19 65° | 3.93 |
| 3 | C7-C8-C9-F10 -130°; C8-C9-C12-O13 -54°; C9-C12-O13-H19 -177° | 5.75 |
| 4 | C7-C8-C9-F10 -128°; C8-C9-C12-O13 -178°; C9-C12-O13-H19 59° | 7.63 |